Relaxed molecules: calculated positions (Å); atoms in the order of the SMILES, hydrogens last

atom x y z
C1 -3.124 -0.531 2.090
C2 -2.273 -0.880 0.958
C3 -1.576 -1.174 0.019
C4 -0.690 -1.526 -1.080
Cl5 -1.404 -0.971 -2.647
C6 0.716 -0.958 -0.920
C7 0.763 0.559 -0.806
C8 2.169 1.036 -0.605
C9 2.488 2.153 0.279
O10 2.724 0.804 0.695
H11 -4.126 -0.276 1.751
H12 -3.200 -1.366 2.782
H13 -2.716 0.323 2.628
H14 -0.639 -2.607 -1.178
H15 1.315 -1.292 -1.768
H16 1.142 -1.399 -0.016
H17 0.152 0.884 0.037
H18 0.353 1.012 -1.712
H19 2.865 0.820 -1.410
H20 1.681 2.654 0.799
H21 3.381 2.739 0.106

Bonds of each atom but hydrogen, with their lengths:
C1: C2 1.459, H11 1.088, H12 1.087, H13 1.089
C2: C1 1.459, C3 1.206
C3: C2 1.206, C4 1.455
C4: C3 1.455, Cl5 1.809, C6 1.525, H14 1.087
Cl5: C4 1.809
C6: C4 1.525, C7 1.522, H15 1.091, H16 1.092
C7: C6 1.522, C8 1.498, H17 1.091, H18 1.093
C8: C7 1.498, C9 1.460, O10 1.432, H19 1.086
C9: C8 1.460, O10 1.431, H20 1.083, H21 1.082
O10: C8 1.432, C9 1.431

Triple bond: C2#C3

SMILES: CC#C[C@@H](Cl)CC[C@H]1CO1

---

atom x y z
C1 -0.210 2.487 -3.119
S2 0.390 2.756 -1.444
O3 -0.767 3.219 -0.644
C4 0.636 1.041 -1.058
C5 -0.065 0.497 -0.066
C6 0.079 -0.892 0.389
C7 -1.130 -1.621 0.921
C8 -0.064 -1.169 1.865
C9 0.832 -2.179 2.493
F10 1.085 -3.209 1.674
F11 0.296 -2.686 3.609
F12 2.012 -1.647 2.833
H13 -1.117 1.889 -3.063
H14 0.560 1.984 -3.702
H15 -0.419 3.467 -3.541
H16 1.408 0.525 -1.616
H17 -0.795 1.129 0.435
H18 0.803 -1.499 -0.136
H19 -1.198 -2.677 0.710
H20 -2.066 -1.084 0.947
H21 -0.271 -0.331 2.514

Bonds of each atom but hydrogen, with their lengths:
C1: S2 1.799, H13 1.088, H14 1.089, H15 1.087
S2: C1 1.799, O3 1.481, C4 1.775
O3: S2 1.481
C4: S2 1.775, C5 1.331, H16 1.083
C5: C4 1.331, C6 1.469, H17 1.088
C6: C5 1.469, C7 1.509, C8 1.509, H18 1.081
C7: C6 1.509, C8 1.494, H19 1.079, H20 1.079
C8: C6 1.509, C7 1.494, C9 1.489, H21 1.080
C9: C8 1.489, F10 1.340, F11 1.338, F12 1.338
F10: C9 1.340
F11: C9 1.338
F12: C9 1.338

Double bonds: S2=O3, C4=C5

SMILES: C[S@@](=O)/C=C/[C@@H]1C[C@H]1C(F)(F)F

---

atom x y z
O1 1.649 -1.380 2.024
C2 1.276 -0.741 1.076
N3 1.920 -0.646 -0.140
C4 1.268 0.140 -1.077
O5 1.569 0.237 -2.234
C6 0.145 0.858 -0.333
C7 -1.086 1.054 -1.192
F8 -2.090 1.545 -0.410
F9 -0.830 1.984 -2.134
C10 -0.019 0.059 0.971
C11 -1.175 -0.923 1.004
F12 -1.103 -1.736 -0.124
H13 2.739 -1.187 -0.367
H14 0.516 1.858 -0.105
H15 -1.443 0.149 -1.678
H16 -0.107 0.703 1.844
H17 -2.134 -0.415 0.990
H18 -1.092 -1.560 1.882

Bonds of each atom but hydrogen, with their lengths:
O1: C2 1.203
C2: O1 1.203, N3 1.379, C10 1.526
N3: C2 1.379, C4 1.386, H13 1.007
C4: N3 1.386, O5 1.199, C6 1.526
O5: C4 1.199
C6: C4 1.526, C7 1.514, C10 1.538, H14 1.091
C7: C6 1.514, F8 1.364, F9 1.348, H15 1.088
F8: C7 1.364
F9: C7 1.348
C10: C2 1.526, C6 1.538, C11 1.517, H16 1.088
C11: C10 1.517, F12 1.392, H17 1.085, H18 1.088
F12: C11 1.392

Double bonds: O1=C2, C4=O5

SMILES: O=C1NC(=O)[C@@H](C(F)F)[C@H]1CF